Calculated conformers (isolated molecules, atoms numbered as in the SMILES, hydrogens last, ±0.4 kJ/mol):

NC(=O)[C@H]1C=CC2=CC=C[C@H]21:

| conformer | shape | relative energy (kJ/mol) |
| --- | --- | --- |
| 1 | H12-N1-C2-O3 169°; N1-C2-C4-C5 -60° | 0.0 |
| 2 | H12-N1-C2-O3 12°; N1-C2-C4-C5 -51° | 0.0 |
| 3 | H12-N1-C2-O3 -168°; N1-C2-C4-C5 146° | 12.2 |

N[C@H]1C=CC2=CC=C[C@H]21:

| conformer | shape | relative energy (kJ/mol) |
| --- | --- | --- |
| 1 | H10-N1-C2-C3 -58° | 0.0 |
| 2 | H10-N1-C2-C3 -176° | 8.7 |

O=C(O)[C@H]1C=CC2=CC=C[C@H]21:

| conformer | shape | relative energy (kJ/mol) |
| --- | --- | --- |
| 1 | O1-C2-O3-H12 -2°; O1-C2-C4-C5 -23° | 0.0 |
| 2 | O1-C2-O3-H12 178°; O1-C2-C4-C5 112° | 6.5 |
| 3 | O1-C2-O3-H12 -177°; O1-C2-C4-C5 -7° | 22.6 |

O=C(O)[C@H]1C=CC2=CC=C[C@@H]21:

| conformer | shape | relative energy (kJ/mol) |
| --- | --- | --- |
| 1 | O1-C2-O3-H12 1°; O1-C2-C4-C5 -115° | 0.0 |
| 2 | O1-C2-O3-H12 0°; O1-C2-C4-C5 11° | 1.6 |
| 3 | O1-C2-O3-H12 -178°; O1-C2-C4-C5 146° | 19.5 |
| 4 | O1-C2-O3-H12 -179°; O1-C2-C4-C5 -109° | 21.5 |

O=C(O)C[C@H]1C=CC2=CC=C[C@@H]21:

| conformer | shape | relative energy (kJ/mol) |
| --- | --- | --- |
| 1 | O1-C2-O3-H13 -1°; O1-C2-C4-C5 -10°; C2-C4-C5-C6 178° | 0.0 |
| 2 | O1-C2-O3-H13 0°; O1-C2-C4-C5 4°; C2-C4-C5-C6 68° | 0.5 |
| 3 | O1-C2-O3-H13 0°; O1-C2-C4-C5 98°; C2-C4-C5-C6 -177° | 1.6 |
| 4 | O1-C2-O3-H13 1°; O1-C2-C4-C5 -92°; C2-C4-C5-C6 65° | 3.8 |

OB(O)[C@H]1C=CC2=CC=C[C@H]21:

| conformer | shape | relative energy (kJ/mol) |
| --- | --- | --- |
| 1 | H12-O1-B2-O3 177°; O1-B2-O3-H13 1°; O1-B2-C4-C5 -104° | 0.0 |
| 2 | H12-O1-B2-O3 176°; O1-B2-O3-H13 -180°; O1-B2-C4-C5 -103° | 12.1 |